## Calculated enthalpies of homolysis (gas phase, 298.15 K, some bonds left out, ±2 kJ/mol)

### NC(=S)CO

bond	radicals formed	enthalpy of homolysis (kJ/mol)
C-N	[NH2] + OC[C]=S	417.5
C-C	N[C]=S + [CH2]O	348.9
C-O	[CH2]C(N)=S + [OH]	360.1
N-H	[NH]C(=S)CO + [H]	401.3
C-H	NC(=S)[CH]O + [H]	346.7
O-H	NC(=S)C[O] + [H]	435.6

### NC(=S)COC(F)(F)F

bond	radicals formed	enthalpy of homolysis (kJ/mol)
C-N	[NH2] + FC(F)(F)OC[C]=S	420.4
C-C	N[C]=S + [CH2]OC(F)(F)F	356.3
C-O	[CH2]C(N)=S + [O]C(F)(F)F	370.1
C-O	NC(=S)C[O] + F[C](F)F	425.2
C-F	NC(=S)CO[C](F)F + [F]	535.7
N-H	[NH]C(=S)COC(F)(F)F + [H]	418.5
C-H	NC(=S)[CH]OC(F)(F)F + [H]	365.9

### NC(=S)C[N+](=O)[O-]

bond	radicals formed	enthalpy of homolysis (kJ/mol)
C-N	[NH2] + O=[N+]([O-])C[C]=S	422.3
C-C	N[C]=S + [CH2][N+](=O)[O-]	347.3
N-H	[NH]C(=S)C[N+](=O)[O-] + [H]	408.7
C-H	NC(=S)[CH][N+](=O)[O-] + [H]	366.4
C-N	[CH2]C(N)=S + O=[N+][O-]	206.5

### NC(=S)C[SiH3]

bond	radicals formed	enthalpy of homolysis (kJ/mol)
C-N	[NH2] + [SiH3]C[C]=S	404.9
C-C	N[C]=S + [CH2][SiH3]	351.0
C-Si	[CH2]C(N)=S + [SiH3]	326.7
N-H	[NH]C(=S)C[SiH3] + [H]	399.5
Si-H	NC(=S)C[SiH2] + [H]	386.2

### NC(=S)Cc1ccco1

bond	radicals formed	enthalpy of homolysis (kJ/mol)
C-N	[NH2] + S=[C]Cc1ccco1	422.2
C-C	N[C]=S + [CH2]c1ccco1	293.7
C-C	[CH2]C(N)=S + [c]1ccco1	430.9
N-H	[NH]C(=S)Cc1ccco1 + [H]	404.5
C-H	NC(=S)[CH]c1ccco1 + [H]	327.9
C-H	NC(=S)Cc1[c]cco1 + [H]	503.1
C-H	NC(=S)Cc1c[c]co1 + [H]	502.5
C-H	NC(=S)Cc1cc[c]o1 + [H]	502.6

### NC(=S)Cc1cccs1

bond	radicals formed	enthalpy of homolysis (kJ/mol)
C-N	[NH2] + S=[C]Cc1cccs1	422.2
C-C	N[C]=S + [CH2]c1cccs1	296.5
C-C	[CH2]C(N)=S + [c]1cccs1	414.2
N-H	[NH]C(=S)Cc1cccs1 + [H]	401.6
C-H	NC(=S)[CH]c1cccs1 + [H]	341.1
C-H	NC(=S)Cc1[c]ccs1 + [H]	483.0
C-H	NC(=S)Cc1c[c]cs1 + [H]	483.8
C-H	NC(=S)Cc1cc[c]s1 + [H]	492.6

### C#CCCC(=S)OCO

bond	radicals formed	enthalpy of homolysis (kJ/mol)
C-C	[C]#C + [CH2]CC(=S)OCO	523.7
C-C	C#C[CH2] + [CH2]C(=S)OCO	282.7
C-C	C#CC[CH2] + OCO[C]=S	379.4
C-O	C#CCC[C]=S + [O]CO	396.2
C-O	C#CCCC([O])=S + [CH2]O	284.4
C-O	C#CCCC(=S)O[CH2] + [OH]	421.6
C-H	[C]#CCCC(=S)OCO + [H]	558.5
C-H	C#C[CH]CC(=S)OCO + [H]	375.4
C-H	C#CC[CH]C(=S)OCO + [H]	367.9
C-H	C#CCCC(=S)O[CH]O + [H]	412.4
O-H	C#CCCC(=S)OC[O] + [H]	434.2

### C#CCCOC(C)=S

bond	radicals formed	enthalpy of homolysis (kJ/mol)
C-C	[C]#C + [CH2]COC(C)=S	523.9
C-C	C#C[CH2] + [CH2]OC(C)=S	327.1
C-O	C#CC[CH2] + CC([O])=S	272.0
C-O	C#CCC[O] + C[C]=S	397.1
C-C	C#CCCO[C]=S + [CH3]	378.5
C-H	[C]#CCCOC(C)=S + [H]	558.8
C-H	C#C[CH]COC(C)=S + [H]	377.6
C-H	C#CC[CH]OC(C)=S + [H]	415.5
C-H	C#CCCOC([CH2])=S + [H]	382.5